Relaxed molecules, calculated positions (Å). Atoms in the order of the SMILES, hydrogens last

CC(C)(C)CC(O)(O)C(N)=O:

Positions:
C1 -0.829 -1.442 1.123
C2 0.017 -0.170 1.139
C3 -0.104 0.479 2.520
C4 1.486 -0.536 0.916
C5 -0.476 0.885 0.134
C6 -0.750 0.515 -1.322
O7 -1.880 -0.287 -1.459
O8 -0.976 1.750 -1.979
C9 0.415 -0.213 -2.019
N10 1.459 0.570 -2.349
O11 0.360 -1.415 -2.223
H12 -0.685 -2.009 0.205
H13 -1.890 -1.213 1.222
H14 -0.536 -2.081 1.959
H15 -1.144 0.719 2.748
H16 0.477 1.401 2.573
H17 0.265 -0.199 3.291
H18 2.113 0.357 0.893
H19 1.638 -1.090 -0.007
H20 1.832 -1.167 1.736
H21 0.231 1.718 0.129
H22 -1.432 1.286 0.481
H23 -1.559 -1.140 -1.787
H24 -1.577 1.555 -2.705
H25 1.330 1.566 -2.352
H26 2.214 0.164 -2.869

Double bond: C9=O11

O=C(CC1CCC1)/N=C\C1CC1:

Positions:
O1 2.144 0.424 -0.088
C2 1.323 0.325 0.795
C3 0.587 -0.954 1.117
C4 0.833 -2.040 0.099
C5 0.034 -3.357 0.216
C6 -0.039 -3.390 -1.327
C7 0.251 -1.873 -1.322
N8 1.034 1.381 1.676
C9 0.282 2.336 1.307
C10 -0.408 2.480 0.017
C11 -1.777 3.127 0.039
C12 -0.616 3.882 -0.508
H13 -0.481 -0.720 1.185
H14 0.889 -1.266 2.120
H15 1.900 -2.250 0.028
H16 0.498 -4.195 0.732
H17 -0.950 -3.172 0.649
H18 0.796 -3.947 -1.747
H19 -0.963 -3.735 -1.786
H20 -0.680 -1.300 -1.288
H21 0.898 -1.461 -2.089
H22 0.111 3.139 2.026
H23 -0.231 1.707 -0.715
H24 -2.509 2.737 -0.650
H25 -2.165 3.420 1.003
H26 -0.542 4.011 -1.576
H27 -0.213 4.692 0.082

Double bonds: O1=C2, N8=C9

C/N=C(\CCF)S(C)(=O)=O:

Positions:
C1 -0.268 0.744 -2.250
N2 -0.768 0.528 -0.903
C3 0.025 0.321 0.056
C4 1.528 0.242 0.111
C5 2.035 -1.160 -0.175
F6 1.701 -1.512 -1.478
S7 -0.727 0.056 1.663
C8 -2.458 0.023 1.356
O9 -0.415 1.200 2.472
O10 -0.303 -1.246 2.103
H11 -0.598 -0.093 -2.862
H12 -0.735 1.645 -2.640
H13 0.814 0.820 -2.327
H14 1.966 0.945 -0.596
H15 1.858 0.528 1.111
H16 3.120 -1.197 -0.092
H17 1.582 -1.885 0.496
H18 -2.902 -0.134 2.337
H19 -2.765 0.973 0.934
H20 -2.688 -0.798 0.685

Double bonds: N2=C3, S7=O9, S7=O10

COC(=O)/C=N/CC1CC1:

Positions:
C1 0.735 -1.870 -3.683
O2 0.199 -1.297 -2.486
C3 0.682 -1.825 -1.366
O4 1.501 -2.713 -1.322
C5 0.116 -1.224 -0.121
N6 -0.740 -0.294 -0.146
C7 -1.188 0.215 1.140
C8 -0.791 1.659 1.284
C9 -0.605 2.216 2.663
C10 0.589 1.975 1.779
H11 0.503 -2.931 -3.730
H12 1.814 -1.741 -3.714
H13 0.258 -1.337 -4.497
H14 0.514 -1.669 0.795
H15 -0.774 -0.362 1.976
H16 -2.275 0.124 1.164
H17 -1.202 2.321 0.535
H18 -0.906 3.236 2.845
H19 -0.753 1.546 3.497
H20 1.096 2.832 1.364
H21 1.230 1.140 2.024

Double bonds: C3=O4, C5=N6

CC(=O)NC[C@H](OC(C)=O)C(F)F:

Positions:
C1 1.375 2.876 -0.340
C2 0.298 1.840 -0.140
O3 -0.319 1.744 0.905
N4 0.059 1.025 -1.205
C5 -1.004 0.042 -1.185
C6 -0.540 -1.326 -0.706
O7 -0.029 -1.250 0.621
C8 -0.971 -1.161 1.596
C9 -0.340 -0.884 2.921
O10 -2.146 -1.278 1.375
C11 0.615 -1.867 -1.516
F12 0.825 -3.170 -1.221
F13 0.304 -1.795 -2.840
H14 0.919 3.861 -0.272
H15 1.892 2.784 -1.293
H16 2.094 2.786 0.471
H17 0.554 1.194 -2.061
H18 -1.781 0.392 -0.511
H19 -1.421 -0.055 -2.185
H20 -1.370 -2.032 -0.754
H21 0.553 -1.489 3.055
H22 -1.060 -1.075 3.709
H23 -0.053 0.166 2.928
H24 1.544 -1.324 -1.349

Double bonds: C2=O3, C8=O10

N=C=NCc1ccncc1:

Positions:
N1 -1.386 -3.441 -2.073
C2 -1.037 -2.311 -1.746
N3 -0.734 -1.143 -1.599
C4 0.535 -0.659 -1.087
C5 0.353 0.354 0.014
C6 -0.891 0.838 0.391
C7 -0.962 1.782 1.411
N8 0.100 2.262 2.061
C9 1.293 1.788 1.689
C10 1.470 0.847 0.685
H11 -1.874 -3.996 -1.385
H12 1.067 -0.184 -1.913
H13 1.159 -1.479 -0.725
H14 -1.786 0.488 -0.100
H15 -1.922 2.173 1.719
H16 2.148 2.180 2.222
H17 2.466 0.504 0.436

Double bonds: N1=C2, C2=N3
Aromatic bonds: C5:C6, C5:C10, C6:C7, C7:N8, N8:C9, C9:C10

CC(=O)C/C=C/N(C)Cc1cccs1:

Positions:
C1 1.073 -3.144 -0.745
C2 0.884 -3.324 0.739
O3 1.737 -3.816 1.445
C4 -0.425 -2.819 1.322
C5 -0.343 -1.334 1.531
C6 -1.173 -0.473 0.922
N7 -1.236 0.899 1.109
C8 -0.189 1.494 1.908
C9 -1.636 1.677 -0.055
C10 -0.538 1.928 -1.049
C11 0.090 3.113 -1.316
C12 1.121 2.994 -2.291
C13 1.258 1.715 -2.745
S14 0.142 0.656 -1.991
H15 2.095 -3.383 -1.023
H16 0.829 -2.120 -1.030
H17 0.385 -3.804 -1.276
H18 -0.584 -3.342 2.265
H19 -1.247 -3.052 0.643
H20 0.426 -0.982 2.205
H21 -1.926 -0.851 0.237
H22 0.805 1.356 1.467
H23 -0.196 1.048 2.901
H24 -0.382 2.561 2.005
H25 -1.998 2.647 0.289
H26 -2.473 1.162 -0.526
H27 -0.182 4.039 -0.831
H28 1.728 3.816 -2.636
H29 1.954 1.337 -3.473

Double bonds: C2=O3, C5=C6
Aromatic bonds: C10:C11, C10:S14, C11:C12, C12:C13, C13:S14

CC#CC[C@H](C(=O)O)C(F)(F)F:

Positions:
C1 -2.408 0.316 2.767
C2 -1.601 0.584 1.580
C3 -0.932 0.819 0.605
C4 -0.109 1.050 -0.580
C5 0.510 -0.263 -1.072
C6 1.509 -0.786 -0.056
O7 2.319 -0.106 0.511
O8 1.377 -2.108 0.134
C9 1.196 -0.067 -2.410
F10 2.087 0.925 -2.386
F11 0.296 0.226 -3.356
F12 1.836 -1.174 -2.796
H13 -3.444 0.130 2.496
H14 -2.380 1.164 3.448
H15 -2.033 -0.558 3.296
H16 -0.713 1.479 -1.378
H17 0.694 1.747 -0.350
H18 -0.260 -1.016 -1.231
H19 2.054 -2.362 0.776

Double bond: C6=O7
Triple bond: C2#C3